Tautomeric equilibria (calculated, gas phase, 298.15 K, ±0.8 kcal/mol):

tautomer A: tautomer B; ΔH (A to B) (kcal/mol); ΔG (A to B) (kcal/mol)
- C#CC1(C(O)=C2NC3COc4ncnnc4C23)CC1: C#CC1(C(=O)C2NC3COc4ncnnc4C32)CC1; -11.9; -12.1
- C#CC1(C(=N)O)SCCNCC1(NO)C(C)(C)C: C#CC1(C(N)=O)SCCNCC1(NO)C(C)(C)C; -13.6; -14.4
- C#CC1(C)CCC(S(=O)(=O)Nc2cc(CN=O)sn2)O1: C#CC1(C)CCC(S(=O)(=O)Nc2cc(C=NO)sn2)O1; -20.3; -19.5
- C#CC1(C)CCC(S(=O)(=O)NC2=NSC(=CN=O)C2)O1: C#CC1(C)CCC(S(=O)(=O)Nc2cc(C=NO)sn2)O1; -32.2; -31.9
- C#CC1(C)CCC(S(=O)(=O)N=C2CC(=CN=O)SN2)O1: C#CC1(C)CCC(S(=O)(=O)Nc2cc(C=NO)sn2)O1; -33.3; -33.1
- C#CC1(C)CCC(S(=O)(=O)N=c2cc(C=NO)s[nH]2)O1: C#CC1(C)CCC(S(=O)(=O)Nc2cc(C=NO)sn2)O1; -10.5; -10.6
- C#CC1(CN=C2CC=CC=C2C(C)=O)CN1: C#CC1(CNc2ccccc2C(C)=O)CN1; -29.6; -28.5
- C#CC1(CNc2ccccc2C(=C)O)CN1: C#CC1(CNc2ccccc2C(C)=O)CN1; -15.0; -15.4
- C#CC1(CN=C2C=CC=CC2C(=C)O)CN1: C#CC1(CNc2ccccc2C(C)=O)CN1; -42.1; -41.7
- C#CC1(CN=C2C=CC=CC2C(C)=O)CN1: C#CC1(CNc2ccccc2C(C)=O)CN1; -30.7; -29.6
- C#CC1(N(C)C(=O)N(C=O)c2cc(=NO)o[nH]2)CS1: C#CC1(N(C)C(=O)N(C=O)c2cc(NO)on2)CS1; -6.9; -7.2
- C#CC1(N(C)C(=O)N(C=O)C2=NOC(=NO)C2)CS1: C#CC1(N(C)C(=O)N(C=O)c2cc(NO)on2)CS1; -0.9; -0.8
- C#CC1(N(C)C(=O)N(C=O)C2=NOC(N=O)C2)CS1: C#CC1(N(C)C(=O)N(C=O)c2cc(NO)on2)CS1; -20.3; -20.1
- C#CC1(N(C)C(=O)N(C=O)C2=CC(N=O)ON2)CS1: C#CC1(N(C)C(=O)N(C=O)c2cc(NO)on2)CS1; -32.7; -32.5
- C#CC1(N(C)c2ncn[nH]2)CC1F: C#CC1(N(C)c2nnc[nH]2)CC1F; 6.7; 6.7
- C#CC1(N(C)c2nc[nH]n2)CC1F: C#CC1(N(C)c2nnc[nH]2)CC1F; 5.8; 5.7
- C#CC1(NC(=O)Cn2nc(Sc3ccccc3)c(=O)[nH]2)COSC1: C#CC1(NC(=O)Cn2nc(O)c(Sc3ccccc3)n2)COSC1; -10.6; -10.6
- C#CC1(N=C(O)Cn2nc(O)c(Sc3ccccc3)n2)COSC1: C#CC1(NC(=O)Cn2nc(O)c(Sc3ccccc3)n2)COSC1; -15.3; -15.4
- C#CC1(NC(O)=Cn2nc(O)c(Sc3ccccc3)n2)COSC1: C#CC1(NC(=O)Cn2nc(O)c(Sc3ccccc3)n2)COSC1; -19.6; -19.5
- C#CC1(N=C(O)Cn2nc(Sc3ccccc3)c(=O)[nH]2)COSC1: C#CC1(NC(=O)Cn2nc(O)c(Sc3ccccc3)n2)COSC1; -22.9; -23.3
- C#CC1(NC(O)=NC2(OCC)CCCCC2)CNNC1: C#CC1(NC(=O)NC2(OCC)CCCCC2)CNNC1; -18.9; -19.3
- C#CC1(N=C(O)NC2(OCC)CCCCC2)CNNC1: C#CC1(NC(=O)NC2(OCC)CCCCC2)CNNC1; -18.4; -18.7
- C#CC1(N=C(O)c2cc(C#N)n(CO)c2)CCCC1OC(F)(F)F: C#CC1(NC(=O)c2cc(C#N)n(CO)c2)CCCC1OC(F)(F)F; -10.0; -10.4